Relaxed molecules: computed positions (Å); atoms in no particular order

H1: at (-2.847, 1.910, -0.164)
C2: at (-0.016, -0.953, 2.293)
C3: at (1.513, 0.857, 0.851)
H4: at (-0.813, 0.801, -2.821)
C5: at (0.911, -0.093, 4.394)
H6: at (2.258, 1.522, 2.756)
C7: at (-0.091, -0.927, 0.909)
C8: at (-0.744, -1.352, -2.381)
H9: at (-2.033, 2.402, -1.667)
H10: at (-1.312, -1.974, -1.691)
H11: at (-1.078, 2.058, -0.204)
C12: at (0.831, -0.068, 2.962)
H13: at (-0.614, -1.653, 2.860)
H14: at (1.389, -1.249, -2.950)
H15: at (-0.760, -1.610, 0.407)
C16: at (-0.830, 0.117, -1.965)
H17: at (2.110, 1.565, 0.291)
H18: at (1.284, 0.807, -1.683)
H19: at (-1.043, -1.591, -3.398)
C20: at (0.608, 0.030, -1.330)
C21: at (0.672, -0.021, 0.165)
N22: at (0.977, -0.110, 5.550)
O23: at (-1.917, 0.404, -1.138)
H24: at (1.141, -2.149, -1.447)
C25: at (-1.963, 1.769, -0.778)
C26: at (0.768, -1.335, -2.062)
C27: at (1.601, 0.840, 2.236)

SMILES: CO[C@@H]1CC[C@@H]1c1ccc(C#N)cc1

---

H1: at (-0.730, 1.352, -1.671)
H2: at (1.215, 0.424, 1.337)
N3: at (-0.492, 0.431, 0.150)
Br4: at (2.917, 0.645, -0.660)
H5: at (-2.456, 0.648, -0.512)
O6: at (1.494, -2.077, 1.685)
C7: at (1.287, 1.166, -1.450)
H8: at (-1.911, -1.039, -0.420)
H9: at (1.434, 1.679, -2.385)
N10: at (0.805, -1.556, 0.826)
H11: at (-0.250, -0.267, 2.074)
C12: at (0.039, 0.976, -1.008)
O13: at (0.477, -2.052, -0.235)
C14: at (0.309, -0.139, 1.150)
C15: at (-1.860, -0.060, 0.058)
H16: at (-2.278, -0.130, 1.060)

SMILES: CN(/C=C\Br)C[N+](=O)[O-]

---

C1: at (-1.580, -0.415, 0.371)
C2: at (0.808, 0.258, -0.205)
C3: at (1.271, -0.858, -1.039)
C4: at (-0.402, 0.427, 0.375)
H5: at (2.396, 1.548, -0.944)
C6: at (-2.684, -0.009, 1.015)
H7: at (-2.709, 0.939, 1.537)
N8: at (-0.219, -2.986, -1.445)
H9: at (-1.580, -1.363, -0.142)
C10: at (0.410, -2.036, -1.248)
O11: at (2.357, -0.854, -1.581)
F12: at (1.353, 2.447, 0.491)
H13: at (-3.577, -0.615, 1.031)
C14: at (1.878, 1.307, -0.020)
F15: at (2.798, 0.860, 0.873)
H16: at (-0.518, 1.351, 0.930)

SMILES: C=C/C=C(\C(=O)C#N)C(F)F

---

C1: at (-1.933, -0.797, 1.391)
H2: at (1.131, -0.426, -1.954)
C3: at (-4.434, -1.649, 2.285)
H4: at (-5.449, -2.016, 2.387)
C5: at (2.923, 1.403, -1.286)
H6: at (-3.470, -1.545, -1.526)
C7: at (3.735, 0.343, -1.966)
H8: at (2.992, 2.399, -1.710)
H9: at (0.074, -0.086, 1.583)
C10: at (-0.704, -0.369, 0.888)
C11: at (-1.466, -0.787, -1.344)
O12: at (-4.159, -1.646, 0.898)
C13: at (-2.688, -1.208, -0.860)
H14: at (1.638, 3.006, 0.334)
H15: at (4.081, 0.272, 0.223)
H16: at (-3.753, -2.312, 2.821)
C17: at (1.619, 1.102, -0.638)
H18: at (4.282, 0.623, -2.852)
H19: at (5.050, 1.556, -0.637)
C20: at (1.256, 1.999, 0.502)
H21: at (-4.365, -0.644, 2.702)
H22: at (3.350, -0.665, -1.969)
C23: at (-2.931, -1.210, 0.515)
C24: at (4.194, 0.900, -0.647)
F25: at (1.843, 1.547, 1.692)
H26: at (-2.084, -0.814, 2.459)
H27: at (0.182, 2.036, 0.666)
H28: at (-1.286, -0.792, -2.412)
C29: at (0.821, 0.108, -1.062)
C30: at (-0.453, -0.336, -0.484)

SMILES: COc1ccc(/C=C(\CF)C2CC2)cc1

---

O1: at (2.003, -1.473, -0.868)
C2: at (0.517, 1.718, 1.266)
C3: at (0.818, -1.235, -1.014)
N4: at (-1.664, 0.748, 1.142)
C5: at (1.003, 0.738, 0.418)
C6: at (-1.182, -0.168, 0.326)
H7: at (1.162, 2.485, 1.666)
H8: at (0.545, -2.470, -2.576)
C9: at (0.150, -0.238, -0.100)
C10: at (-0.829, 1.685, 1.597)
H11: at (2.045, 0.693, 0.135)
H12: at (-1.265, 2.424, 2.255)
N13: at (0.094, -1.759, -2.027)
Br14: at (-2.489, -1.457, -0.184)
H15: at (-0.906, -1.694, -2.043)

SMILES: NC(=O)c1cccnc1Br

---

H1: at (2.381, -2.149, -1.251)
O2: at (1.661, -1.534, 1.183)
H3: at (1.412, -2.476, 1.240)
C4: at (0.637, -0.919, 0.463)
H5: at (-0.744, -1.210, 2.128)
H6: at (-0.784, 2.210, -1.810)
C7: at (-0.994, 1.684, 0.223)
H8: at (1.408, -2.892, -2.558)
C9: at (-1.196, 0.629, 1.229)
C10: at (-0.508, -0.515, 1.330)
H11: at (-1.945, 0.836, 1.986)
C12: at (-0.924, 1.418, -1.087)
O13: at (0.238, -3.456, 0.011)
H14: at (-1.053, 0.412, -1.464)
H15: at (-0.800, 3.809, -0.046)
H16: at (1.033, -0.077, -0.101)
H17: at (-0.069, 3.185, 1.442)
H18: at (-1.813, 3.329, 1.323)
S19: at (0.057, -2.191, -0.765)
C20: at (-0.912, 3.085, 0.758)
H21: at (1.436, -1.116, -2.379)
C22: at (1.478, -2.068, -1.852)

SMILES: C=C(C)/C=C\[C@@H](O)[S@@](C)=O